**Effects of one substituent (computed, gas phase, 298.15 K, machine-learned potential, ±0.5 kcal/mol)**

Bond dissociation enthalpy

substituent: molecule, product, bond dissociation enthalpy (kcal/mol)
4-fluorophenyl: N#CCCc1ccc(F)cc1, N#CC[CH]c1ccc(F)cc1 + [H], 89.6
ethynyl: C#CCCC#N, C#C[CH]CC#N + [H], 90.5
cyano: N#CCCC#N, N#C[CH]CC#N + [H], 94.5
mercapto: N#CCCS, N#CC[CH]S + [H], 94.7
dihydroxyboryl: N#CCCB(O)O, N#CC[CH]B(O)O + [H], 95.7
sulfooxy: N#CCCOS(=O)(=O)O, N#CC[CH]OS(=O)(=O)O + [H], 100.9
cyanomethyl: N#CCCCC#N, N#CC[CH]CC#N + [H], 102.2
H: CCC#N, [CH2]CC#N + [H], 102.9

Loss of water

substituent: molecule, product, reaction enthalpy (kcal/mol)
nitro: CP(C)C(O)(O)C[N+](=O)[O-], CP(C)C(O)=C[N+](=O)[O-] + O, 7.0
cyano: CP(C)C(O)(O)CC#N, CP(C)C(O)=CC#N + O, 8.5
methoxy: COCC(O)(O)P(C)C, COC=C(O)P(C)C + O, 9.5
hydroxy: CP(C)C(O)(O)CO, CP(C)C(O)=CO + O, 10.9
4-aminophenyl: CP(C)C(O)(O)Cc1ccc(N)cc1, CP(C)C(O)=Cc1ccc(N)cc1 + O, 11.0
phenyl: CP(C)C(O)(O)Cc1ccccc1, CP(C)C(O)=Cc1ccccc1 + O, 11.1
trifluoromethyl: CP(C)C(O)(O)CC(F)(F)F, CP(C)C(O)=CC(F)(F)F + O, 12.1
H: CP(C)C(C)(O)O, C=C(O)P(C)C + O, 14.3

Proton affinity

substituent: molecule, product, proton affinity (kcal/mol)
bromo: NCc1nc(Br)cs1, NCc1[nH+]c(Br)cs1, 221.5
formyl: NCc1nc(C=O)cs1, NCc1[nH+]c(C=O)cs1, 221.7
acetoxy: CC(=O)Oc1csc(CN)n1, CC(=O)Oc1csc(CN)[nH+]1, 225.7
H: NCc1nccs1, NCc1[nH+]ccs1, 226.5
methoxy: COc1csc(CN)n1, COc1csc(CN)[nH+]1, 228.4
acetamido: CC(=O)Nc1csc(CN)n1, CC(=O)Nc1csc(CN)[nH+]1, 228.5
isopropyl: CC(C)c1csc(CN)n1, CC(C)c1csc(CN)[nH+]1, 230.9
benzyl: NCc1nc(Cc2ccccc2)cs1, NCc1[nH+]c(Cc2ccccc2)cs1, 232.5